Computed heats of reaction (isolated molecules, 298.15 K, ±4 kJ/mol)

reaction: type | heat of reaction (kJ/mol)
- COC(NCN(CF)c1nnco1)c1[nH]nnc1SC + O[N+](=O)[O-] → COC(NCN(CF)c1nnc([N+](=O)[O-])o1)c1[nH]nnc1SC + O: nitration of the aromatic ring with nitric acid | -65
- COC(NCN(CF)c1nnco1)c1[nH]nnc1SC + OO → COC(NCN(CF)c1nnco1)c1[nH]nnc1S(C)=O + O: oxidation of the sulfur atom with hydrogen peroxide | -226
- COC(NCN(CF)c1nnco1)c1[nH]nnc1SC + ClCl → COC(NC(Cl)N(CF)c1nnco1)c1[nH]nnc1SC + Cl: chlorination of a saturated carbon | -117
- COC(NCN(CF)c1nnco1)c1[nH]nnc1SC + C → COCNCN(CF)c1nnco1 + CSc1nn[nH]c1C: exchange of groups with methane | 25
- COC(NN)Sc1nccc2cc(CCO)c(CO)cc12 → COC(NN)Sc1nccc2cc(CCO)c(C=O)cc12 + [H][H]: loss of hydrogen from the alcohol | 67
- COC(NN)Sc1nccc2cc(CCO)c(CO)cc12 + ClCl → COC(NN)Sc1nccc2cc(C(Cl)CO)c(CO)cc12 + Cl: chlorination of a saturated carbon | -127
- COC(NN)Sc1nccc2cc(CCO)c(CO)cc12 → C=Cc1cc2ccnc(SC(NN)OC)c2cc1CO + O: loss of water | 26
- COC(NN)Sc1nccc2cc(CCO)c(CO)cc12 + ClCl → COC(NN)Sc1nccc2cc(CCO)c(CO)c(Cl)c12 + Cl: chlorination of the aromatic ring | -80
- COC(O)C(C)c1ncnn1C(N)=O + O → COC(O)C(C)c1ncnn1C(=O)O + N: hydrolysis of the C(=O)-N bond | 30
- COC(O)C(C)c1ncnn1C(N)=O + ClCl → CC(c1ncnn1C(N)=O)C(O)OCCl + Cl: chlorination of a saturated carbon | -121
- COC(O)C(C)c1ncnn1C(N)=O + C → CCc1ncnn1C(N)=O + COC(C)O: exchange of groups with methane | 23
- COC(O)C(C)c1ncnn1C(N)=O + O[N+](=O)[O-] → COC(O)C(C)c1nc([N+](=O)[O-])nn1C(N)=O + O: nitration of the aromatic ring with nitric acid | -81